# Computed isomers (gas phase, 298.15 K)

## C10H8S2 (±0.02 eV)

isomer: relative enthalpy (eV)
- Sc1cscc1-c1ccccc1: 0.049
- Sc1ccc(-c2cccs2)cc1: 0.002
- Sc1cccc(-c2cccs2)c1: 0.000

## C5H9Cl2NO2S (±0.009 eV)

- CS(=O)(=O)CN[C@@]1(Cl)C[C@@H]1Cl: 0.090
- CS(=O)(=O)CN[C@@]1(Cl)C[C@H]1Cl: 0.000

## C14H13NO2 (±0.012 eV)

- C#C[C@@H]1CCC=C[C@@H]1c1ccc([N+](=O)[O-])cc1: 0.038
- C#C[C@@H]1CCC=C[C@H]1c1ccc([N+](=O)[O-])cc1: 0.000

## C8H12N2O (±0.02 eV)

- C=C[C@@H](CN)O/C=C\CC#N: 2.189
- Cc1c(CO)cccc1NN: 1.322
- C=C(C)/N=C/C=C\NC(C)=O: 0.873
- CC(=O)C[C@@H](C)c1cc[nH]n1: 0.668
- CC(C)(C)c1ncc(O)cn1: 0.289
- C[C@@H](O)[C@H](N)c1ccccn1: 0.254
- CC(C)(C)c1cnc(O)cn1: 0.081
- CC(C)N1C[C@@H](C#N)CC1=O: 0.000

## C12H15NO (±0.03 eV)

- Nc1ccc([C@@H]2CC[C@H]2[C@@H]2CO2)cc1: 1.851
- CC(=O)[C@@H]1CC[C@H]1c1ccc(N)cc1: 0.584
- Cc1ccc([C@@H]2CC[C@H]2C(N)=O)cc1: 0.000

## C13H21N3O4S2 (±0.014 eV)

- CNc1ccc([C@@H](CO)S(=O)(=O)N(CO)[C@@H]2CCSN2)cc1: 0.015
- CNc1ccc([C@@H](CO)S(=O)(=O)N(CO)[C@H]2CCSN2)cc1: 0.000

## C12H21ClN4O (±0.012 eV)

- CC(C)(C)[C@@H]1CCC[C@@H]([C@@](O)(Cl)c2nnn[nH]2)C1: 0.212
- CC(C)(C)[C@@H]1CCC[C@H]([C@](O)(Cl)c2nnn[nH]2)C1: 0.005
- CC(C)(C)[C@@H]1CCC[C@H]([C@@](O)(Cl)c2nnn[nH]2)C1: 0.000

## C13H16N2O3 (±0.03 eV)

- C=C[C@@H](O/C=C/N(C)C)c1ccc([N+](=O)[O-])cc1: 2.105
- C=C[C@@H](O/C=C\c1ccc([N+](=O)[O-])cc1)N(C)C: 1.716
- CN(Cc1ccc([N+](=O)[O-])cc1)C(=O)CC1CC1: 0.668
- O=C(CC1CCC1)NCc1ccc([N+](=O)[O-])cc1: 0.270
- C=C(C)CC(=O)N(C)Cc1ccc([N+](=O)[O-])cc1: 0.238
- CC(C)(C)/C=N/C(=O)Cc1ccc([N+](=O)[O-])cc1: 0.000